Heats of reaction (computed, isolated molecules, 298.15 K, machine-learned potential, ±0.02 eV):

reaction	heat of reaction (eV)	Gibbs energy of reaction (eV)	log10 K
CC(S)CCF + methane, C -> CCC(C)S + fluoromethane, CF	0.273	0.217	-3.7
CC(S)CCF + chlorine, ClCl -> CC(S)C(Cl)CF + hydrogen chloride, Cl	-1.292	-1.252	21.2